**Computed heats of reaction (gas phase, 298.15 K, machine-learned potential, ±3 kJ/mol)**

reaction: heat of reaction (kJ/mol) | Gibbs energy of reaction (kJ/mol)
CC(=O)OC(CC#N)N(C)C + chlorine, ClCl → CC(=O)OC(C(Cl)C#N)N(C)C + hydrogen chloride, Cl: -90.5 | -88.6
CC#Cc1cccc(NC(C)=O)c1 + chlorine, ClCl → CC#Cc1cccc(NC(=O)CCl)c1 + hydrogen chloride, Cl: -113.2 | -108.0
O=Cc1ccc([N+](=O)[O-])cn1 + hydrogen cyanide, C#N → N#CC(O)c1ccc([N+](=O)[O-])cn1: -49.2 | -2.6
OC(Br)C=COc1ccccc1 + hydrogen bromide, Br → OC(Br)CC(Br)Oc1ccccc1: -76.4 | -31.0